Proton affinities, calculated (gas phase, 298.15 K, from a machine-learned potential, ±0.5 kcal/mol)

**O=P(O)(O)Oc1cccc(Br)c1**

ion formed: atom, proton affinity (kcal/mol)
OP(O)(=[OH+])Oc1cccc(Br)c1: O, 201.7
O=P(O)(O)[OH+]c1cccc(Br)c1: O, 172.9
O=P(O)([OH2+])Oc1cccc(Br)c1: O, 168.1

**COC(=O)c1cccc(F)c1C(F)(F)F**

COC(=[OH+])c1cccc(F)c1C(F)(F)F: O, 198.3
C[OH+]C(=O)c1cccc(F)c1C(F)(F)F: O, 179.7

**C=CC(=O)CC(F)(F)F**

C=CC(=[OH+])CC(F)(F)F: O, 191.7

**CC(=O)OC=COCS**

CC(=[OH+])OC=COCS: O, 202.8
CC(=O)OC=COC[SH2+]: S, 193.2
CC(=O)[OH+]C=COCS: O, 183.1

**COC(=O)c1cc(F)cc(C(N)=O)n1**

COC(=O)c1cc(F)cc(C(N)=O)[nH+]1: N, 217.5
COC(=O)c1cc(F)cc(C(N)=[OH+])n1: O, 209.1
COC(=[OH+])c1cc(F)cc(C(N)=O)n1: O, 200.9

**COC(C)(C)CC(C)(C)C**

C[OH+]C(C)(C)CC(C)(C)C: O, 206.6

**COc1cnccc1C(N)=O**

COc1c[nH+]ccc1C(N)=O: N, 222.3
COc1cnccc1C(N)=[OH+]: O, 214.7

**CC(=O)NC1CN1[N+](=O)[O-]**

CC(=[OH+])NC1CN1[N+](=O)[O-]: O, 204.8

**c1ccc(N2CCCO2)cc1**

c1ccc([NH+]2CCCO2)cc1: N, 221.0

**O=C1OC(Cl)CC1[N+](=O)[O-]**

O=[N+]([O-])C1CC(Cl)OC1=[OH+]: O, 185.3

**N#Cc1c[nH]c2cc(CN)ccc12**

N#Cc1c[nH]c2cc(C[NH3+])ccc12: N, 218.6
[NH+]#Cc1c[nH]c2cc(CN)ccc12: N, 205.6

**FC(F)C1NC1Cl**

FC(F)C1[NH2+]C1Cl: N, 202.7